Calculated positions (Å), a relaxed molecule. Atoms in the order of the SMILES, hydrogens last

N#CCc1cccc(Cc2ccccc2)c1

Bonds of each atom but hydrogen, with their lengths:
N1: C2 1.16
C2: N1 1.16, C3 1.46
C3: C2 1.46, C4 1.51, H17 1.09, H18 1.09
C4: C3 1.51, C5 1.39, C16 1.40
C5: C4 1.39, C6 1.39, H19 1.08
C6: C5 1.39, C7 1.39, H20 1.09
C7: C6 1.39, C8 1.40, H21 1.08
C8: C7 1.40, C9 1.50, C16 1.39
C9: C8 1.50, C10 1.52, H22 1.08, H23 1.09
C10: C9 1.52, C11 1.39, C15 1.40
C11: C10 1.39, C12 1.40, H24 1.08
C12: C11 1.40, C13 1.39, H25 1.08
C13: C12 1.39, C14 1.39, H26 1.08
C14: C13 1.39, C15 1.38, H27 1.08
C15: C10 1.40, C14 1.38, H28 1.08
C16: C4 1.40, C8 1.39, H29 1.08

Angles: N1–C2–C3 179°, C2–C3–C4 113°, C3–C4–C5 119°, C3–C4–C16 121°, C5–C4–C16 119°, C4–C5–C6 120°, C5–C6–C7 121°, C6–C7–C8 120°, C7–C8–C9 120°, C7–C8–C16 119°, C9–C8–C16 121°, C8–C9–C10 113°, C9–C10–C11 121°, C9–C10–C15 120°, C11–C10–C15 119°, C10–C11–C12 120°, C11–C12–C13 120°, C12–C13–C14 119°, C13–C14–C15 121°, C10–C15–C14 121°, C4–C16–C8 121°

atom	x (Å)	y (Å)	z (Å)
N1	3.30	-3.53	0.58
C2	2.38	-3.43	1.28
C3	1.21	-3.30	2.14
C4	0.29	-2.17	1.73
C5	-0.53	-1.58	2.69
C6	-1.42	-0.58	2.32
C7	-1.50	-0.16	1.00
C8	-0.69	-0.75	0.02
C9	-0.77	-0.29	-1.41
C10	-0.36	1.16	-1.58
C11	-1.22	2.08	-2.17
C12	-0.83	3.41	-2.33
C13	0.42	3.83	-1.89
C14	1.28	2.91	-1.30
C15	0.90	1.59	-1.15
C16	0.20	-1.75	0.40
H17	1.56	-3.14	3.16
H18	0.68	-4.25	2.12
H19	-0.46	-1.89	3.72
H20	-2.05	-0.11	3.07
H21	-2.18	0.63	0.72
H22	-1.78	-0.41	-1.78
H23	-0.12	-0.92	-2.02
H24	-2.19	1.76	-2.51
H25	-1.51	4.12	-2.78
H26	0.72	4.86	-2.02
H27	2.26	3.23	-0.97
H28	1.57	0.88	-0.68
H29	0.84	-2.20	-0.35